Conformers (calculated, gas phase, atoms numbered as in the SMILES, hydrogens last, ±0.4 kJ/mol):

CC1=C[C@@H]1CN

| conformer | shape | energy above the lowest (kJ/mol) |
| --- | --- | --- |
| 1 | C3-C4-C5-N6 -29°; C4-C5-N6-H14 -59° | 0.00 |
| 2 | C3-C4-C5-N6 84°; C4-C5-N6-H14 61° | 0.13 |
| 3 | C3-C4-C5-N6 -150°; C4-C5-N6-H14 65° | 0.66 |
| 4 | C3-C4-C5-N6 80°; C4-C5-N6-H14 173° | 3.57 |

15
CC1=C[C@@H]1CN conformer 1, 0.00 kJ/mol
C -0.6510 1.6121 -1.3092
C -0.8087 0.4628 -0.3973
C -1.3590 -0.0976 0.6355
C -0.3893 -0.9549 -0.1337
C 0.9892 -1.3035 0.4145
N 1.5959 -0.3311 1.3117
H 0.3896 1.9352 -1.3433
H -1.2687 2.4517 -0.9983
H -0.9304 1.3248 -2.3230
H -2.0485 -0.0438 1.4579
H -0.7925 -1.7370 -0.7787
H 1.6739 -1.4636 -0.4210
H 0.9266 -2.2553 0.9457
H 1.6921 0.5608 0.8419
H 0.9807 -0.1605 2.0973

15
CC1=C[C@@H]1CN conformer 2, 0.13 kJ/mol
C -0.1079 1.0958 2.2142
C 0.4181 0.6486 0.9111
C 1.1543 0.8293 -0.1401
C 0.3961 -0.4735 -0.0912
C -0.7959 -0.7140 -0.9906
N -0.4752 -1.1902 -2.3363
H 0.2957 2.0677 2.4891
H 0.1479 0.3747 2.9906
H -1.1949 1.1632 2.1802
H 1.8495 1.4330 -0.6929
H 0.9551 -1.3822 0.1412
H -1.3584 0.2168 -1.0859
H -1.4650 -1.4471 -0.5353
H 0.0097 -2.0770 -2.2793
H 0.1709 -0.5452 -2.7748

15
CC1=C[C@@H]1CN conformer 3, 0.66 kJ/mol
C 1.7598 -0.9490 0.8973
C 0.6062 -0.0339 0.9877
C -0.3212 0.5617 1.6692
C -0.2771 0.9000 0.2022
C -1.3089 0.3655 -0.7589
N -0.7149 0.2043 -2.0876
H 2.6253 -0.4244 0.4930
H 2.0174 -1.3561 1.8726
H 1.5371 -1.7762 0.2228
H -0.8101 0.7490 2.6069
H 0.1340 1.8610 -0.1028
H -2.1310 1.0777 -0.8524
H -1.7236 -0.5614 -0.3432
H 0.0119 -0.4990 -2.0547
H -1.4050 -0.1192 -2.7521

15
CC1=C[C@@H]1CN conformer 4, 3.57 kJ/mol
C -0.9046 -0.1001 -2.3174
C -0.8529 0.2214 -0.8789
C -1.1195 0.9919 0.1283
C -0.3644 -0.2664 0.4566
C 1.0961 -0.2228 0.8279
N 1.2514 0.1788 2.2295
H -1.4034 0.6869 -2.8788
H -1.4382 -1.0375 -2.4750
H 0.1024 -0.2298 -2.7135
H -1.5509 1.8888 0.5301
H -0.9096 -1.0806 0.9383
H 1.5971 0.5206 0.2057
H 1.5517 -1.1976 0.6101
H 2.2186 0.0984 2.5150
H 0.7263 -0.4520 2.8221

N[C@@H](Cl)[C@](Cc1ccns1)(B(O)O)n1nnc(CC=O)n1

| conformer | shape | energy above the lowest (kJ/mol) |
| --- | --- | --- |
| 1 | H22-N1-C2-Cl3 -64°; N1-C2-C4-C5 53°; C2-C4-C5-C6 173°; C4-C5-C6-C7 -90°; C2-C4-B11-O12 62°; hydrogen bond N1-H···O12 2.16 Å; hydrogen bond O13-H···N15 1.89 Å | 0.00 |
| 2 | H22-N1-C2-Cl3 -65°; N1-C2-C4-C5 173°; C2-C4-C5-C6 -170°; C4-C5-C6-C7 98°; C2-C4-B11-O12 -113°; hydrogen bond O12-H···N15 1.97 Å | 7.26 |
| 3 | H22-N1-C2-Cl3 -65°; N1-C2-C4-C5 171°; C2-C4-C5-C6 -170°; C4-C5-C6-C7 100°; C2-C4-B11-O12 -112°; hydrogen bond O12-H···N21 2.01 Å | 9.92 |
| 4 | H22-N1-C2-Cl3 -71°; N1-C2-C4-C5 171°; C2-C4-C5-C6 -173°; C4-C5-C6-C7 111°; C2-C4-B11-O12 0°; hydrogen bond N1-H···N15 2.29 Å; hydrogen bond O12-H···N1 1.91 Å | 30.81 |
| 5 | H22-N1-C2-Cl3 -60°; N1-C2-C4-C5 44°; C2-C4-C5-C6 60°; C4-C5-C6-C7 94°; C2-C4-B11-O12 65°; hydrogen bond N1-H···O12 2.27 Å | 39.53 |